Calculated forces (±0.009 eV/Å), one bond to hydrogen stretched or pressed. Atoms in the order of the SMILES, hydrogens last

molecule,bond,relaxed length (Å),length (Å),"force on H, away from its neighbour (eV/Å)",energy above the relaxed shape (eV)
OB(O)CC[C@H](Br)[C@H]1CO1,C5–H15,1.091,0.960,6.274,0.360
C=C[C@H](S/C=C/C#CC)P(C)C,C12–H27,1.090,1.199,-2.645,0.159
COC(=O)C1=C[C@H](C2CC2)C1,C10–H21,1.079,1.403,-4.721,1.037
CC(=C=O)c1ccc(F)cc1,C6–H15,1.080,0.951,6.717,0.383